## Geometry and vibrations (calculated, isolated molecules, Å, at the energy minimum)

### CC(=O)CC(=C=O)CC(F)(F)F, C7H7F3O2

19
C7H7F3O2
C -0.09 -0.59 -2.88
C -0.08 0.28 -1.65
O 0.51 1.33 -1.61
C -0.86 -0.26 -0.46
C -0.66 0.54 0.80
C -1.70 1.10 1.37
O -2.63 1.61 1.87
C 0.70 0.74 1.42
C 1.24 -0.51 2.07
F 2.44 -0.28 2.60
F 1.38 -1.52 1.19
F 0.45 -0.95 3.05
H 0.50 -1.49 -2.68
H 0.34 -0.06 -3.72
H -1.11 -0.92 -3.12
H -0.58 -1.30 -0.32
H -1.92 -0.26 -0.75
H 0.67 1.51 2.18
H 1.41 1.05 0.65

Vibrational wavenumbers, cm⁻¹: 15, 43, 52, 68, 106, 127, 173, 181, 271, 328, 346, 384, 425, 464, 532, 540, 541, 599, 669, 696, 804, 835, 846, 861, 930, 984, 1048, 1115, 1184, 1190, 1221, 1254, 1291, 1310, 1352, 1387, 1399, 1444, 1465, 1475, 1479, 1487, 1780, 2191, 3037, 3046, 3078, 3080, 3116, 3136, 3167
Zero-point energy: 350 kJ/mol
Entropy at 298.15 K (vibrations below 60 cm^-1 counted as 60): 469.7 J/(mol K)
Rotational constants (GHz): 1.063, 0.678, 0.490

### CO[C@@]1(F)CCC[C@]1(CO)NO, C7H14FNO3

26
C7H14FNO3
C -0.26 2.37 -1.79
O 0.04 1.02 -1.45
C 0.33 0.79 -0.12
F 1.55 1.41 0.18
C -0.75 1.23 0.86
C -1.79 0.11 0.73
C -1.01 -1.16 0.30
C 0.45 -0.73 0.07
C 1.11 -1.43 -1.12
O 1.13 -2.83 -0.93
N 1.30 -1.10 1.20
O 0.70 -0.76 2.46
H -1.27 2.64 -1.48
H 0.46 3.06 -1.34
H -0.19 2.43 -2.87
H -1.14 2.22 0.64
H -0.31 1.24 1.85
H -2.52 0.37 -0.04
H -2.32 -0.04 1.66
H -1.06 -1.94 1.05
H -1.41 -1.58 -0.63
H 0.54 -1.23 -2.02
H 2.12 -1.03 -1.26
H 1.46 -2.97 -0.04
H 2.12 -0.50 1.17
H 0.70 -1.59 2.93

Vibrational wavenumbers, cm⁻¹: 25, 88, 113, 137, 158, 164, 192, 234, 284, 306, 326, 344, 358, 376, 395, 473, 505, 561, 593, 630, 654, 731, 792, 844, 886, 938, 943, 985, 991, 1044, 1053, 1070, 1088, 1111, 1130, 1176, 1186, 1193, 1212, 1234, 1265, 1270, 1293, 1312, 1335, 1354, 1360, 1366, 1389, 1439, 1478, 1483, 1494, 1502, 1509, 1515, 1522, 1526, 3001, 3039, 3066, 3088, 3097, 3114, 3117, 3139, 3152, 3153, 3155, 3481, 3788, 3837
Zero-point energy: 581 kJ/mol
Entropy at 298.15 K (vibrations below 60 cm^-1 counted as 60): 456.7 J/(mol K)
Rotational constants (GHz): 1.209, 0.839, 0.726

### COC(=O)[C@@H]1C[C@@](/C=C/c2ncsn2)(B(O)O)[C@H]2CCCC[C@@H]12, C15H21BN2O4S

44
C15H21BN2O4S
C -2.69 0.71 -3.66
O -1.65 1.13 -2.77
C -0.85 0.14 -2.33
O -0.99 -1.01 -2.68
C 0.18 0.66 -1.37
C 1.29 -0.37 -1.04
C 1.24 -0.60 0.48
C 0.29 -1.69 0.90
C -0.34 -2.59 0.14
C -1.23 -3.59 0.71
N -1.44 -3.67 2.07
C -2.28 -4.64 2.30
S -2.79 -5.42 0.87
N -1.87 -4.44 -0.07
B 2.67 -0.89 1.12
O 2.85 -1.42 2.37
O 3.79 -0.55 0.43
C 0.66 0.75 1.00
C 1.70 1.87 1.04
C 1.05 3.23 1.25
C 0.05 3.52 0.14
C -1.03 2.45 0.09
C -0.46 1.04 -0.01
H -3.25 1.60 -3.90
H -3.32 -0.03 -3.18
H -2.26 0.27 -4.56
H 0.61 1.56 -1.82
H 2.26 0.04 -1.32
H 1.15 -1.28 -1.61
H 0.08 -1.75 1.97
H -0.26 -2.60 -0.94
H -2.61 -4.92 3.29
H 2.03 -1.71 2.79
H 4.58 -0.76 0.93
H 0.24 0.63 2.01
H 2.43 1.67 1.83
H 2.26 1.89 0.10
H 0.53 3.24 2.22
H 1.81 4.01 1.29
H 0.57 3.57 -0.82
H -0.42 4.50 0.29
H -1.72 2.62 -0.73
H -1.62 2.51 1.02
H -1.26 0.32 0.18

Vibrational wavenumbers, cm⁻¹: 12, 24, 28, 41, 54, 80, 88, 91, 106, 120, 146, 159, 168, 206, 219, 254, 265, 279, 298, 305, 329, 364, 374, 376, 403, 461, 463, 505, 507, 512, 524, 558, 593, 610, 617, 659, 681, 699, 733, 762, 764, 807, 820, 834, 842, 854, 863, 875, 876, 892, 920, 921, 948, 965, 968, 993, 1012, 1020, 1024, 1036, 1061, 1065, 1075, 1088, 1092, 1116, 1129, 1153, 1176, 1185, 1210, 1214, 1230, 1241, 1246, 1258, 1277, 1283, 1288, 1313, 1332, 1341, 1344, 1346, 1355, 1368, 1371, 1376, 1387, 1395, 1401, 1404, 1416, 1436, 1478, 1488, 1491, 1496, 1496, 1506, 1507, 1509, 1517, 1695, 1786, 3014, 3016, 3018, 3026, 3026, 3035, 3064, 3068, 3069, 3076, 3080, 3090, 3092, 3110, 3137, 3146, 3176, 3212, 3229, 3845, 3887
Zero-point energy: 947 kJ/mol
Entropy at 298.15 K (vibrations below 60 cm^-1 counted as 60): 648.4 J/(mol K)
Rotational constants (GHz): 0.294, 0.165, 0.126